**Computed reaction enthalpies from bond strengths (gas phase, 298.15 K, bond dissociation enthalpies in kJ/mol, ±3 kJ/mol)**

COC(=O)c1c(C=O)cccc1OC(C)=O + C -> COC(C)=O + CC(=O)Oc1cccc(C=O)c1: ΔH -1.4 kJ/mol
  broken: C-C in COC(=O)c1c(C=O)cccc1OC(C)=O 433.6, C-H in C 438.0
  formed: C-C in COC(C)=O 395.3, C-H in CC(=O)Oc1cccc(C=O)c1 477.7

COC(=O)c1cccc(Br)c1OC + Cl -> COc1c(Br)cccc1C(=O)OCCl + [H][H]: ΔH 73.2 kJ/mol
  broken: C-H in COC(=O)c1cccc(Br)c1OC 415.7, Cl-H in Cl 431.1
  formed: C-Cl in COc1c(Br)cccc1C(=O)OCCl 338.2, H-H in [H][H] 435.4

COC(=O)c1cccc(C(C)(C)C)c1NC(C)=O + O -> COC(=O)O + CC(=O)Nc1ccccc1C(C)(C)C: ΔH 0.7 kJ/mol
  broken: C-C in COC(=O)c1cccc(C(C)(C)C)c1NC(C)=O 441.6, O-H in O 496.4
  formed: C-O in COC(=O)O 468.3, C-H in CC(=O)Nc1ccccc1C(C)(C)C 469.0